# Conformers, calculated (gas phase, atoms numbered as in the SMILES, hydrogens last, ±0.1 kcal/mol)

## C/C=C/OCS(C)(=O)=O

| conformer | shape | relative energy (kcal/mol) |
| --- | --- | --- |
| 1 | C2-C3-O4-C5 -178°; C3-O4-C5-S6 79°; O4-C5-S6-C7 54° | 0.00 |
| 2 | C2-C3-O4-C5 16°; C3-O4-C5-S6 -94°; O4-C5-S6-C7 -54° | 0.30 |
| 3 | C2-C3-O4-C5 0°; C3-O4-C5-S6 -178°; O4-C5-S6-C7 -57° | 0.55 |
| 4 | C2-C3-O4-C5 3°; C3-O4-C5-S6 -101°; O4-C5-S6-C7 58° | 2.09 |

## COC(CCCl)(OC)[Si](C)(C)C

| conformer | shape | relative energy (kcal/mol) |
| --- | --- | --- |
| 1 | C1-O2-C3-C4 -54°; O2-C3-C4-C5 -176°; C3-C4-C5-Cl6 -177°; O2-C3-O7-C8 58°; O2-C3-Si9-C10 82° | 0.00 |
| 2 | C1-O2-C3-C4 56°; O2-C3-C4-C5 -93°; C3-C4-C5-Cl6 177°; O2-C3-O7-C8 -60°; O2-C3-Si9-C10 165° | 1.01 |
| 3 | C1-O2-C3-C4 -64°; O2-C3-C4-C5 -38°; C3-C4-C5-Cl6 -175°; O2-C3-O7-C8 62°; O2-C3-Si9-C10 77° | 1.47 |
| 4 | C1-O2-C3-C4 -56°; O2-C3-C4-C5 -163°; C3-C4-C5-Cl6 -68°; O2-C3-O7-C8 61°; O2-C3-Si9-C10 -40° | 2.97 |
| 5 | C1-O2-C3-C4 -176°; O2-C3-C4-C5 -26°; C3-C4-C5-Cl6 90°; O2-C3-O7-C8 60°; O2-C3-Si9-C10 -164° | 3.40 |

## OC[SiH2]B(O)O

| conformer | shape | relative energy (kcal/mol) |
| --- | --- | --- |
| 1 | H7-O1-C2-Si3 -178°; O1-C2-Si3-B4 -41°; C2-Si3-B4-O5 -160°; Si3-B4-O5-H12 -179°; Si3-B4-O6-H13 0°; hydrogen bond O6-H···O1 1.92 Å | 0.00 |
| 2 | H7-O1-C2-Si3 76°; O1-C2-Si3-B4 46°; C2-Si3-B4-O5 -21°; Si3-B4-O5-H12 -1°; Si3-B4-O6-H13 -1°; hydrogen bond O5-H···O1 1.95 Å | 2.98 |
| 3 | H7-O1-C2-Si3 56°; O1-C2-Si3-B4 -178°; C2-Si3-B4-O5 -110°; Si3-B4-O5-H12 -2°; Si3-B4-O6-H13 2° | 7.50 |

## CCOC(=O)[C@H](O)c1ccccc1/C(=C\c1ncno1)OCC

| conformer | shape | relative energy (kcal/mol) |
| --- | --- | --- |
| 1 | C1-C2-O3-C4 179°; C2-O3-C4-O5 2°; O3-C4-C6-O7 -174°; C4-C6-O7-H30 -65°; C4-C6-C8-C9 -136° | 0.00 |
| 2 | C1-C2-O3-C4 178°; C2-O3-C4-O5 0°; O3-C4-C6-O7 -174°; C4-C6-O7-H30 -1°; C4-C6-C8-C9 74°; hydrogen bond O7-H···O5 2.02 Å | 0.87 |
| 3 | C1-C2-O3-C4 -179°; C2-O3-C4-O5 2°; O3-C4-C6-O7 169°; C4-C6-O7-H30 14°; C4-C6-C8-C9 -100°; hydrogen bond O7-H···O5 2.06 Å | 1.75 |
| 4 | C1-C2-O3-C4 -85°; C2-O3-C4-O5 1°; O3-C4-C6-O7 -2°; C4-C6-O7-H30 -85°; C4-C6-C8-C9 -151°; hydrogen bond O7-H···N17 1.87 Å | 2.76 |
| 5 | C1-C2-O3-C4 -83°; C2-O3-C4-O5 -2°; O3-C4-C6-O7 -44°; C4-C6-O7-H30 -174°; C4-C6-C8-C9 54°; hydrogen bond O7-H···N17 1.98 Å | 3.06 |